**Vibrations (calculated, gas phase, harmonic)**

NCCC(=O)C[C@@H](O)Br, C5H10BrNO2:

Vibrational wavenumbers, cm⁻¹: 27, 56, 94, 128, 186, 258, 282, 292, 315, 338, 430, 469, 546, 564, 683, 694, 800, 873, 884, 922, 948, 1000, 1054, 1088, 1119, 1142, 1204, 1214, 1244, 1254, 1308, 1354, 1381, 1419, 1431, 1441, 1459, 1497, 1509, 1660, 1750, 3015, 3027, 3039, 3073, 3094, 3126, 3153, 3514, 3598, 3638
Zero-point energy: 98.1 kcal/mol
Entropy at 298.15 K (vibrations below 60 cm^-1 counted as 60): 427.1 J/(mol K)
Rotational constants (GHz): 2.085, 0.564, 0.499

NCCC(=O)C[C@@H](O)[C@@H]1CO1, C7H13NO3:

Vibrational wavenumbers, cm⁻¹: 37, 38, 77, 105, 117, 146, 199, 270, 291, 314, 317, 364, 431, 453, 502, 556, 562, 658, 791, 831, 860, 876, 893, 914, 942, 963, 1016, 1067, 1084, 1099, 1118, 1126, 1154, 1162, 1178, 1200, 1202, 1263, 1274, 1282, 1335, 1355, 1388, 1396, 1417, 1432, 1441, 1448, 1497, 1508, 1540, 1660, 1750, 3008, 3012, 3030, 3035, 3079, 3087, 3091, 3119, 3137, 3217, 3513, 3597, 3775
Zero-point energy: 128.1 kcal/mol
Entropy at 298.15 K (vibrations below 60 cm^-1 counted as 60): 455.0 J/(mol K)
Rotational constants (GHz): 2.997, 0.457, 0.418

NCCC(=O)C[C@@H](O)CC(=O)O, C7H13NO4:

Vibrational wavenumbers, cm⁻¹: 76, 83, 100, 136, 153, 181, 194, 213, 257, 271, 316, 363, 389, 400, 440, 460, 463, 518, 637, 666, 730, 789, 852, 885, 906, 916, 939, 951, 984, 1014, 1047, 1086, 1096, 1114, 1124, 1159, 1195, 1204, 1248, 1271, 1296, 1320, 1356, 1371, 1395, 1410, 1422, 1428, 1458, 1466, 1468, 1488, 1506, 1655, 1759, 1804, 3036, 3041, 3050, 3056, 3092, 3100, 3112, 3114, 3145, 3200, 3490, 3586, 3822
Zero-point energy: 131.9 kcal/mol
Entropy at 298.15 K (vibrations below 60 cm^-1 counted as 60): 456.0 J/(mol K)
Rotational constants (GHz): 1.395, 0.739, 0.579

NCCC(=O)C[C@@H](O)Cc1ccccc1, C12H17NO2:

Vibrational wavenumbers, cm⁻¹: 36, 42, 59, 80, 93, 126, 164, 180, 222, 267, 276, 329, 348, 364, 407, 413, 449, 483, 513, 596, 609, 629, 646, 714, 746, 758, 788, 837, 847, 866, 890, 909, 918, 938, 979, 993, 999, 1007, 1019, 1025, 1051, 1052, 1091, 1100, 1105, 1152, 1164, 1173, 1201, 1203, 1234, 1244, 1266, 1285, 1312, 1334, 1345, 1364, 1378, 1389, 1404, 1417, 1469, 1479, 1486, 1491, 1494, 1512, 1534, 1632, 1654, 1660, 1755, 3032, 3046, 3047, 3054, 3064, 3100, 3101, 3118, 3123, 3165, 3177, 3186, 3194, 3205, 3502, 3551, 3590
Zero-point energy: 173.3 kcal/mol
Entropy at 298.15 K (vibrations below 60 cm^-1 counted as 60): 505.2 J/(mol K)
Rotational constants (GHz): 1.355, 0.313, 0.283